Computed geometry (gas phase, Å, at the energy minimum)

32
C12H18O2
C 3.099 -0.110 -0.093
H -4.316 -1.263 -0.845
H -2.917 -1.408 -1.910
H -0.759 -0.414 -1.273
C -2.593 -0.147 -0.170
H 0.860 2.686 1.361
C 2.877 2.024 0.998
H 3.843 -1.226 -1.764
H -4.136 0.036 1.330
H -2.535 2.006 -0.415
C -1.085 -0.342 -0.230
C 1.706 -0.230 -0.136
C -2.980 1.138 -0.897
H -2.955 -2.281 -0.373
H -2.589 0.747 1.805
C 3.947 -1.207 -0.680
C 3.684 1.011 0.476
H -2.795 -1.007 1.810
C -3.054 -0.087 1.283
H 4.762 1.098 0.513
O 3.555 -2.503 -0.248
H 4.999 -1.017 -0.450
H -2.643 1.114 -1.935
C 1.501 1.914 0.959
H -4.063 1.259 -0.897
H 3.556 -2.501 0.712
H 1.276 -1.118 -0.573
O -0.448 0.762 0.393
C 0.910 0.781 0.389
C -3.229 -1.347 -0.867
H -0.807 -1.269 0.285
H 3.330 2.900 1.442
SMILES: CC(C)(C)COc1cccc(CO)c1

23
C9H12O2
C -0.471 -1.407 1.245
C -0.278 -0.170 0.436
H -1.721 -2.373 -0.309
C 2.490 1.238 -1.561
H 0.071 2.837 -0.156
C 0.389 2.470 -1.133
C -1.334 -2.512 0.690
O -1.843 1.105 1.638
C 0.153 -2.703 0.827
H -2.679 1.577 1.537
C 0.869 0.098 -0.210
H -0.510 2.239 -1.699
H -0.567 -1.235 2.309
H 3.136 0.377 -1.458
H 2.857 2.073 -2.141
C -1.498 0.685 0.402
O -2.167 0.929 -0.569
H 0.512 -3.359 1.604
H -1.985 -3.037 1.371
H 0.733 -2.714 -0.083
H 1.643 -0.655 -0.111
H 0.929 3.269 -1.636
C 1.273 1.266 -0.993
SMILES: C=C(C)/C=C(\C(=O)O)C1CC1

29
C12H14N2O
C 2.526 -2.034 2.605
C -1.516 2.126 -1.479
N 0.560 -1.590 -0.611
H -0.370 -3.321 2.164
H -0.462 3.572 1.396
H 1.892 -0.255 -1.427
C 1.249 -0.312 -0.547
C -0.309 -1.994 0.479
H 0.611 -3.897 0.823
C -0.647 1.048 -1.510
C 1.547 -2.487 2.067
O 0.142 -3.502 -1.770
C 0.349 1.779 0.536
H -2.242 2.260 -2.271
H 3.391 -1.651 3.086
H -0.593 -1.098 1.029
H 1.895 -0.292 0.332
C -1.462 3.051 -0.431
H 1.072 1.646 1.331
C 0.353 -3.013 1.407
H -2.459 4.568 0.478
N -2.296 4.170 -0.431
C 0.694 -2.421 -1.668
H -3.156 4.049 -0.940
H -1.204 -2.445 0.052
C -0.518 2.866 0.577
H 1.362 -2.019 -2.445
C 0.303 0.860 -0.506
H -0.712 0.338 -2.325
SMILES: C#CCCN(C=O)Cc1ccc(N)cc1

46
C14H23N6OPS
H 1.949 -0.023 0.834
O 0.556 0.379 -4.735
N 0.201 -2.799 0.449
H -3.277 1.517 -1.413
H 2.387 1.191 -4.701
C -2.867 0.642 -0.906
H -0.315 -1.370 -3.796
C -1.108 -2.732 1.081
C -0.650 -0.169 2.588
N -1.865 -1.489 0.943
N 0.103 1.040 2.848
N 1.458 -1.620 -1.199
H -1.524 3.297 -0.257
C -0.562 -2.347 -1.893
H -1.391 2.231 3.801
H 3.281 0.740 1.697
S 0.259 1.961 -1.165
N 0.074 -1.666 -2.918
H -0.212 -0.221 0.481
H 2.502 3.197 2.663
N 0.487 3.157 3.401
P -2.189 1.197 0.711
C -1.097 -0.261 1.130
C -0.957 2.437 0.099
H 2.398 -0.578 2.452
H -1.529 -2.798 -2.017
H -0.360 2.788 0.942
C -0.388 2.181 3.411
C 2.291 0.305 1.818
H -2.114 0.180 -1.547
C 2.247 -0.439 -3.223
C 1.680 0.449 -4.295
H -0.028 -1.026 2.854
H -0.954 -2.956 2.135
H -1.524 -0.175 3.238
C 1.394 1.314 2.443
C 1.603 2.621 2.798
H -2.268 -1.474 0.017
H -1.743 -3.519 0.675
C 1.266 -1.244 -2.447
H 2.982 -1.082 -3.723
H 2.820 0.175 -2.526
H 0.947 -2.430 1.019
H -3.689 -0.054 -0.746
C 0.323 -2.304 -0.845
H -0.596 1.771 -2.177
SMILES: Cc1cncn1C[C@@H](NCNc1c[nH]c(CC=O)n1)[P@](C)CS